Bonds broken and formed, computed (gas phase, 298.15 K, bond dissociation enthalpies in kJ/mol, ±2 kJ/mol)

CCOc1nnnn1C + S -> CS + COc1nnnn1C: ΔH 33 kJ/mol
  broken: C-C in CCOc1nnnn1C 384, S-H in S 380
  formed: C-S in CS 311, C-H in COc1nnnn1C 420

O=C1CC([N+](=O)[O-])CCN1 + [H][H] -> O=[NH+][O-] + O=C1CCCCN1: ΔH -18 kJ/mol
  broken: N-C in O=C1CC([N+](=O)[O-])CCN1 255, H-H in [H][H] 435
  formed: N-H in O=[NH+][O-] 294, C-H in O=C1CCCCN1 414

CC(=O)c1cccc(C(=O)OCCO)c1 + S -> CC(=O)S + O=C(OCCO)c1ccccc1: ΔH 7 kJ/mol
  broken: C-C in CC(=O)c1cccc(C(=O)OCCO)c1 410, S-H in S 380
  formed: C-S in CC(=O)S 310, C-H in O=C(OCCO)c1ccccc1 473

NCCC=S + O -> NCCO + C=S: ΔH 64 kJ/mol
  broken: C-C in NCCC=S 358, O-H in O 496
  formed: C-O in NCCO 405, C-H in C=S 385

C#CCc1cccc(CCl)c1 + N -> NCCl + C#CCc1ccccc1: ΔH 27 kJ/mol
  broken: C-C in C#CCc1cccc(CCl)c1 419, N-H in N 449
  formed: C-N in NCCl 372, C-H in C#CCc1ccccc1 469

CC(=O)OC(CC(C)(C)C)C(C)(C)C + C -> CC(C)(C)C + CC(=O)OCCC(C)(C)C: ΔH 21 kJ/mol
  broken: C-C in CC(=O)OC(CC(C)(C)C)C(C)(C)C 353, C-H in C 438
  formed: C-C in CC(C)(C)C 366, C-H in CC(=O)OCCC(C)(C)C 404